# Computed reaction energies (isolated molecules, 298.15 K, machine-learned potential, ±0.7 kcal/mol)

reaction: ΔH (kcal/mol)
CC(C)(C)c1ccc(CO)s1 + methane (C) ⇌ isobutane (CC(C)C) + Cc1ccc(CO)s1: 4.7
CC(C)(C)c1ccc(CO)s1 + chlorine (ClCl) ⇌ CC(C)(C)c1cc(Cl)c(CO)s1 + hydrogen chloride (Cl): -28.6
CC(C)(C)c1ccc(CO)s1 + nitric acid (O[N+](=O)[O-]) ⇌ CC(C)(C)c1sc(CO)cc1[N+](=O)[O-] + water (O): -25.5
CC(C)(C)c1ccc(CO)s1 + chlorine (ClCl) ⇌ CC(C)(CCl)c1ccc(CO)s1 + hydrogen chloride (Cl): -28.4